Computed isomers of C12H20O (isolated molecules, 298.15 K, machine-learned potential, ±1 kJ/mol)

{"isomer": "C=CC[C@H]1CC[C@H](CC(C)=O)CC1", "enthalpy_above_the_lowest_of_these_kj_per_mol": 0}
{"isomer": "C=CC[C@H]1CC[C@@H](CC(C)=O)CC1", "enthalpy_above_the_lowest_of_these_kj_per_mol": 7}